**Proton affinities (computed, gas phase, 298.15 K, machine-learned potential, ±2 kJ/mol)**

**CSC1(OC(F)(F)F)CNSC1**

ion formed,atom,proton affinity (kJ/mol)
CSC1(OC(F)(F)F)C[NH2+]SC1,N,881
CSC1(OC(F)(F)F)CN[SH+]C1,S,825
C[SH+]C1(OC(F)(F)F)CNSC1,S,815

**CSC1(S(N)(=O)=O)OCCCS1**

ion formed,atom,proton affinity (kJ/mol)
C[SH+]C1(S(N)(=O)=O)OCCCS1,S,843
CSC1(S(N)(=O)=O)OCCC[SH+]1,S,826
CSC1(S(N)(=O)=[OH+])OCCCS1,O,820
CSC1(S(N)(=O)=O)[OH+]CCCS1,O,809

**CSC1(SCC#N)CCNC1**

ion formed,atom,proton affinity (kJ/mol)
CSC1(SCC#N)CC[NH2+]C1,N,948
C[SH+]C1(SCC#N)CCNC1,S,847
CSC1([SH+]CC#N)CCNC1,S,814
CSC1(SCC#[NH+])CCNC1,N,808

**CSC1([N+](=O)[O-])CCCO1**

ion formed,atom,proton affinity (kJ/mol)
C[SH+]C1([N+](=O)[O-])CCCO1,S,813
CSC1([N+](=O)[O-])CCC[OH+]1,O,801

**CSC12CCC1CC(C)(C#N)OC2**

ion formed,atom,proton affinity (kJ/mol)
C[SH+]C12CCC1CC(C)(C#N)OC2,S,845
CSC12CCC1CC(C)(C#[NH+])OC2,N,814
CSC12CCC1CC(C)(C#N)[OH+]C2,O,806